## Conformers of COC(F)(CN(C)C)OC (calculated, gas phase, atoms numbered as in the SMILES, hydrogens last, ±0.4 kJ/mol)

conformer: shape | relative energy (kJ/mol)
1: C1-O2-C3-F4 -64°; O2-C3-C5-N6 39°; C3-C5-N6-C7 -171°; O2-C3-O9-C10 50° | 0.00
2: C1-O2-C3-F4 57°; O2-C3-C5-N6 161°; C3-C5-N6-C7 -173°; O2-C3-O9-C10 -65° | 2.99
3: C1-O2-C3-F4 66°; O2-C3-C5-N6 -179°; C3-C5-N6-C7 83°; O2-C3-O9-C10 160° | 6.49
4: C1-O2-C3-F4 66°; O2-C3-C5-N6 66°; C3-C5-N6-C7 -63°; O2-C3-O9-C10 169° | 7.90
5: C1-O2-C3-F4 171°; O2-C3-C5-N6 64°; C3-C5-N6-C7 -155°; O2-C3-O9-C10 56° | 9.43